# Isomers of C6H9NO, computed (gas phase, 298.15 K, machine-learned potential, ±0.4 kcal/mol)

| isomer | ΔH relative to the lowest isomer listed (kcal/mol) |
| --- | --- |
| N=C(C=O)CC1CC1 | 0.0 |
| O=C[C@H]1N[C@@H]1C1CC1 | 14.7 |